A relaxed molecule: calculated positions (Å); atoms in the order of the SMILES, hydrogens last

14
C6H5FN2
N 1.172 -3.213 -0.320
C 0.810 -2.240 -0.828
C 0.393 -0.959 -1.407
C -0.057 0.001 -0.352
C -1.028 0.963 -0.381
C -1.009 1.655 0.871
C -0.019 1.063 1.592
F 0.408 1.295 2.825
N 0.576 0.076 0.871
H -0.420 -1.135 -2.107
H 1.238 -0.566 -1.977
H -1.683 1.166 -1.210
H -1.634 2.466 1.193
H 1.254 -0.572 1.230

Bonds of each atom but hydrogen, with their lengths:
N1: C2 1.156
C2: N1 1.156, C3 1.466
C3: C2 1.466, C4 1.496, H10 1.087, H11 1.092
C4: C3 1.496, C5 1.367, N9 1.379
C5: C4 1.367, C6 1.431, H12 1.076
C6: C5 1.431, C7 1.360, H13 1.073
C7: C6 1.360, F8 1.325, N9 1.359
F8: C7 1.325
N9: C4 1.379, C7 1.359, H14 1.004

Triple bond: N1#C2
Aromatic bonds: C4:C5, C4:N9, C5:C6, C6:C7, C7:N9

SMILES: N#CCc1ccc(F)[nH]1